Conformers (calculated, isolated molecules, atoms numbered as in the SMILES, hydrogens last, machine-learned potential, ±0.4 kJ/mol)

**CC[C@H]1CCN(OC)C(=O)C1**

{"conformer": "1", "shape": "C1-C2-C3-C4 176°; C5-N6-O7-C8 129°", "energy_above_the_lowest_kj_per_mol": 0.0}
{"conformer": "2", "shape": "C1-C2-C3-C4 -60°; C5-N6-O7-C8 128°", "energy_above_the_lowest_kj_per_mol": 3.7}
{"conformer": "3", "shape": "C1-C2-C3-C4 68°; C5-N6-O7-C8 -109°", "energy_above_the_lowest_kj_per_mol": 5.2}
{"conformer": "4", "shape": "C1-C2-C3-C4 60°; C5-N6-O7-C8 -132°", "energy_above_the_lowest_kj_per_mol": 14.4}
{"conformer": "5", "shape": "C1-C2-C3-C4 59°; C5-N6-O7-C8 -133°", "energy_above_the_lowest_kj_per_mol": 17.8}

**CC/C=C\[C@H]1C[C@H]1CF**

{"conformer": "1", "shape": "C1-C2-C3-C4 132°; C3-C4-C5-C6 -157°; C6-C7-C8-F9 154°", "energy_above_the_lowest_kj_per_mol": 0.0}
{"conformer": "2", "shape": "C1-C2-C3-C4 -119°; C3-C4-C5-C6 55°; C6-C7-C8-F9 152°", "energy_above_the_lowest_kj_per_mol": 1.3}
{"conformer": "3", "shape": "C1-C2-C3-C4 -114°; C3-C4-C5-C6 -156°; C6-C7-C8-F9 153°", "energy_above_the_lowest_kj_per_mol": 1.7}
{"conformer": "4", "shape": "C1-C2-C3-C4 116°; C3-C4-C5-C6 59°; C6-C7-C8-F9 152°", "energy_above_the_lowest_kj_per_mol": 2.4}